## Reaction enthalpies from bond strengths (calculated, isolated molecules, 298.15 K, bond dissociation enthalpies in kJ/mol, from a machine-learned potential, ±2 kJ/mol)

C#CCC(CO)CC(F)(F)F + hydrogen bromide (Br) -> bromoacetylene (C#CBr) + CC(CO)CC(F)(F)F: ΔH 65.0 kJ/mol
  broken: C-C in C#CCC(CO)CC(F)(F)F 525.8, Br-H in hydrogen bromide (Br) 364.7
  formed: C-Br in bromoacetylene (C#CBr) 398.6, C-H in CC(CO)CC(F)(F)F 426.9

C#CCC(CO)CO + water (O) -> hydroxymethylacetylene (C#CCO) + OCCCO: ΔH 71.3 kJ/mol
  broken: C-C in C#CCC(CO)CO 334.4, O-H in water (O) 496.4
  formed: C-O in hydroxymethylacetylene (C#CCO) 337.1, C-H in OCCCO 422.4

C#CCCC(CN)CO + bromine (BrBr) -> NCC(CO)CBr + C#CCBr: ΔH -17.7 kJ/mol
  broken: C-C in C#CCCC(CN)CO 325.8, Br-Br in bromine (BrBr) 192.5
  formed: C-Br in NCC(CO)CBr 299.4, C-Br in C#CCBr 236.6